# Conformers (computed, isolated molecules, atoms numbered as in the SMILES, hydrogens last, from a machine-learned potential, ±0.1 kcal/mol)

## CS(=O)(=O)c1ccc(-c2cccs2)s1

{"conformer": "1", "shape": "C1-S2-C5-C6 94°; C7-C8-C9-C10 169°", "relative_energy_kcal_per_mol": 0.00}
{"conformer": "2", "shape": "C1-S2-C5-C6 -96°; C7-C8-C9-C10 -31°", "relative_energy_kcal_per_mol": 0.46}
{"conformer": "3", "shape": "C1-S2-C5-C6 96°; C7-C8-C9-C10 -25°", "relative_energy_kcal_per_mol": 0.55}
{"conformer": "4", "shape": "C1-S2-C5-C6 -1°; C7-C8-C9-C10 180°", "relative_energy_kcal_per_mol": 4.19}

## N#C[C@@]1(C(=O)O)CNCC[C@@H](N)C1

{"conformer": "1", "shape": "C2-C3-C4-O5 -15°; C3-C4-O6-H14 -5°; C10-C11-N12-H23 177°; hydrogen bond O6-H···N8 1.84 Å", "relative_energy_kcal_per_mol": 0.00}
{"conformer": "2", "shape": "C2-C3-C4-O5 -125°; C3-C4-O6-H14 -179°; C10-C11-N12-H23 -180°", "relative_energy_kcal_per_mol": 1.42}
{"conformer": "3", "shape": "C2-C3-C4-O5 131°; C3-C4-O6-H14 -179°; C10-C11-N12-H23 69°", "relative_energy_kcal_per_mol": 1.71}
{"conformer": "4", "shape": "C2-C3-C4-O5 146°; C3-C4-O6-H14 -176°; C10-C11-N12-H23 61°", "relative_energy_kcal_per_mol": 2.13}
{"conformer": "5", "shape": "C2-C3-C4-O5 -129°; C3-C4-O6-H14 178°; C10-C11-N12-H23 179°", "relative_energy_kcal_per_mol": 2.63}

## N#C[C@@]1(C(=O)O)CNCC[C@H](N)C1

{"conformer": "1", "shape": "C2-C3-C4-O5 -15°; C3-C4-O6-H14 -5°; C10-C11-N12-H23 59°; hydrogen bond O6-H···N8 1.86 Å", "relative_energy_kcal_per_mol": 0.00}
{"conformer": "2", "shape": "C2-C3-C4-O5 113°; C3-C4-O6-H14 179°; C10-C11-N12-H23 59°", "relative_energy_kcal_per_mol": 0.46}
{"conformer": "3", "shape": "C2-C3-C4-O5 113°; C3-C4-O6-H14 179°; C10-C11-N12-H23 -179°", "relative_energy_kcal_per_mol": 1.15}
{"conformer": "4", "shape": "C2-C3-C4-O5 -120°; C3-C4-O6-H14 -179°; C10-C11-N12-H23 -179°", "relative_energy_kcal_per_mol": 1.53}
{"conformer": "5", "shape": "C2-C3-C4-O5 -122°; C3-C4-O6-H14 -179°; C10-C11-N12-H23 -63°", "relative_energy_kcal_per_mol": 1.99}

## C=Cc1nc(C(F)(F)F)c[nH]1

{"conformer": "1", "shape": "C1-C2-C3-N4 -179°; N4-C5-C6-F7 -180°", "relative_energy_kcal_per_mol": 0.00}
{"conformer": "2", "shape": "C1-C2-C3-N4 0°; N4-C5-C6-F7 180°", "relative_energy_kcal_per_mol": 0.12}

## C#CCCC(=O)/C=C/c1ccc(N)cc1

{"conformer": "1", "shape": "C2-C3-C4-C5 -180°; C3-C4-C5-O6 1°; C4-C5-C7-C8 0°; C7-C8-C9-C10 -180°; C11-C12-N13-H25 -158°", "relative_energy_kcal_per_mol": 0.00}
{"conformer": "2", "shape": "C2-C3-C4-C5 180°; C3-C4-C5-O6 -2°; C4-C5-C7-C8 179°; C7-C8-C9-C10 -3°; C11-C12-N13-H25 158°", "relative_energy_kcal_per_mol": 0.15}
{"conformer": "3", "shape": "C2-C3-C4-C5 180°; C3-C4-C5-O6 95°; C4-C5-C7-C8 -3°; C7-C8-C9-C10 179°; C11-C12-N13-H25 -25°", "relative_energy_kcal_per_mol": 1.46}
{"conformer": "4", "shape": "C2-C3-C4-C5 66°; C3-C4-C5-O6 76°; C4-C5-C7-C8 177°; C7-C8-C9-C10 -4°; C11-C12-N13-H25 -158°", "relative_energy_kcal_per_mol": 1.77}

## CO[C@@H]1CCC[C@H](OC)N1

{"conformer": "1", "shape": "C1-O2-C3-C4 -169°; C6-C7-O8-C9 169°", "relative_energy_kcal_per_mol": 0.00}
{"conformer": "2", "shape": "C1-O2-C3-C4 57°; C6-C7-O8-C9 -57°; O2 on C3 equatorial; O8 on C7 equatorial", "relative_energy_kcal_per_mol": 0.92}
{"conformer": "3", "shape": "C1-O2-C3-C4 56°; C6-C7-O8-C9 173°; O2 on C3 equatorial; O8 on C7 equatorial", "relative_energy_kcal_per_mol": 1.11}
{"conformer": "4", "shape": "C1-O2-C3-C4 -78°; C6-C7-O8-C9 -57°; O2 on C3 equatorial; O8 on C7 equatorial", "relative_energy_kcal_per_mol": 1.45}
{"conformer": "5", "shape": "C1-O2-C3-C4 -173°; C6-C7-O8-C9 77°; O2 on C3 equatorial; O8 on C7 equatorial", "relative_energy_kcal_per_mol": 1.89}